**Computed acidities (gas phase, 298.15 K, ±2 kJ/mol)**

NC(=O)CCCC(=O)O:

ion formed: atom; deprotonation enthalpy (kJ/mol)
NC(=O)CCCC(=O)[O-]: O; 1390.3
[NH-]C(=O)CCCC(=O)O: N; 1410.9
NC(=O)CC[CH-]C(=O)O: C; 1478.2
NC(=O)[CH-]CCC(=O)O: C; 1481.0

CN(C)c1ccc(N)nc1:

CN(C)c1ccc([NH-])nc1: N; 1522.3

O=C1OCC(CCl)C1c1ccc(F)cc1:

O=C1OCC(CCl)[C-]1c1ccc(F)cc1: C; 1419.3

CC(=O)CC(C)C#N:

CC(=O)[CH-]C(C)C#N: C; 1476.5
[CH2-]C(=O)CC(C)C#N: C; 1485.8
CC(=O)C[C-](C)C#N: C; 1531.5